## Bond dissociation enthalpies (calculated, gas phase, 298.15 K, ±0.02 eV)

### O=C(CF)Nc1cccc(Cl)c1

bond,radicals formed,bond dissociation enthalpy (eV)
C-C,O=[C]Nc1cccc(Cl)c1 + [CH2]F,3.862
C-F,[CH2]C(=O)Nc1cccc(Cl)c1 + [F],4.689
C-N,O=[C]CF + [NH]c1cccc(Cl)c1,3.788
C-N,[NH]C(=O)CF + Clc1c[c]ccc1,4.952
C-Cl,O=C(CF)Nc1c[c]ccc1 + [Cl],4.189
C-H,O=C([CH]F)Nc1cccc(Cl)c1 + [H],4.129
N-H,O=C(CF)[N]c1cccc(Cl)c1 + [H],4.444
C-H,O=C(CF)Nc1[c]ccc(Cl)c1 + [H],4.943
C-H,O=C(CF)Nc1c[c]cc(Cl)c1 + [H],4.897
C-H,O=C(CF)Nc1cc[c]c(Cl)c1 + [H],4.996
C-H,O=C(CF)Nc1[c]c(Cl)ccc1 + [H],4.993

### O=C(CF)Nc1cccc(O)c1

bond,radicals formed,bond dissociation enthalpy (eV)
C-C,O=[C]Nc1cccc(O)c1 + [CH2]F,3.864
C-F,[CH2]C(=O)Nc1cccc(O)c1 + [F],4.690
C-N,O=[C]CF + [NH]c1cccc(O)c1,3.797
C-N,[NH]C(=O)CF + Oc1c[c]ccc1,4.995
C-O,O=C(CF)Nc1c[c]ccc1 + [OH],4.869
C-H,O=C([CH]F)Nc1cccc(O)c1 + [H],4.129
N-H,O=C(CF)[N]c1cccc(O)c1 + [H],4.391
C-H,O=C(CF)Nc1[c]ccc(O)c1 + [H],4.961
C-H,O=C(CF)Nc1c[c]cc(O)c1 + [H],4.901
C-H,O=C(CF)Nc1cc[c]c(O)c1 + [H],4.978
O-H,[O]c1cccc(NC(=O)CF)c1 + [H],3.850
C-H,O=C(CF)Nc1[c]c(O)ccc1 + [H],4.940

### O=C(CO)Nc1cccc(Br)c1

bond,radicals formed,bond dissociation enthalpy (eV)
C-C,O=[C]Nc1cccc(Br)c1 + [CH2]O,3.721
C-O,[CH2]C(=O)Nc1cccc(Br)c1 + [OH],3.964
C-N,O=[C]CO + [NH]c1cccc(Br)c1,3.733
C-N,[NH]C(=O)CO + Brc1c[c]ccc1,4.806
C-Br,O=C(CO)Nc1c[c]ccc1 + [Br],3.555
C-H,O=C([CH]O)Nc1cccc(Br)c1 + [H],3.655
O-H,[O]CC(=O)Nc1cccc(Br)c1 + [H],4.564
N-H,O=C(CO)[N]c1cccc(Br)c1 + [H],4.213
C-H,O=C(CO)Nc1[c]ccc(Br)c1 + [H],4.941
C-H,O=C(CO)Nc1c[c]cc(Br)c1 + [H],4.887
C-H,O=C(CO)Nc1cc[c]c(Br)c1 + [H],4.975
C-H,O=C(CO)Nc1[c]c(Br)ccc1 + [H],4.968